A molecule relaxed and distorted, calculated positions (Å). Atoms in the order of the SMILES, hydrogens last

Nc1ccc(OC(F)(F)F)o1

Relaxed:
atom x y z
N1 -0.146 -1.320 -2.524
C2 -0.466 -0.835 -1.268
C3 -1.240 -1.287 -0.249
C4 -1.052 -0.355 0.833
C5 -0.190 0.566 0.365
O6 0.299 1.726 0.881
C7 1.418 1.604 1.645
F8 1.185 0.917 2.758
F9 1.802 2.821 1.973
F10 2.405 0.997 0.998
O11 0.190 0.301 -0.916
H12 -0.046 -0.587 -3.210
H13 -0.799 -2.019 -2.840
H14 -1.863 -2.162 -0.257
H15 -1.500 -0.366 1.808

15.8 kcal/mol higher:
atom x y z
N1 -0.146 -1.320 -2.524
C2 -0.389 -0.789 -1.370
C3 -1.240 -1.287 -0.249
C4 -1.052 -0.355 0.833
C5 -0.190 0.566 0.365
O6 0.299 1.726 0.881
C7 1.418 1.604 1.645
F8 1.185 0.917 2.758
F9 1.802 2.821 1.973
F10 2.405 0.997 0.998
O11 0.190 0.301 -0.916
H12 -0.046 -0.587 -3.210
H13 -0.799 -2.019 -2.840
H14 -1.863 -2.162 -0.257
H15 -1.500 -0.366 1.808